**Computed bond lengths and angles (gas phase, atoms numbered as in the SMILES, hydrogens last)**

**Cc1nnc(CO[C@]23COCC[C@@H]2CCN3)n1C(F)(F)F**

{"bond": "C1-C2", "length_angstrom": 1.484}
{"bond": "C2:N3", "length_angstrom": 1.300}
{"bond": "N3:N4", "length_angstrom": 1.385}
{"bond": "N4:C5", "length_angstrom": 1.299}
{"bond": "C5-C6", "length_angstrom": 1.495}
{"bond": "C6-O7", "length_angstrom": 1.408}
{"bond": "O7-C8", "length_angstrom": 1.449}
{"bond": "C8-C9", "length_angstrom": 1.518}
{"bond": "C9-O10", "length_angstrom": 1.418}
{"bond": "O10-C11", "length_angstrom": 1.423}
{"bond": "C11-C12", "length_angstrom": 1.529}
{"bond": "C12-C13", "length_angstrom": 1.515}
{"bond": "C13-C14", "length_angstrom": 1.526}
{"bond": "C14-C15", "length_angstrom": 1.547}
{"bond": "C15-N16", "length_angstrom": 1.483}
{"bond": "C5:N17", "length_angstrom": 1.382}
{"bond": "N17-C18", "length_angstrom": 1.416}
{"bond": "C18-F19", "length_angstrom": 1.332}
{"bond": "C18-F20", "length_angstrom": 1.321}
{"bond": "C18-F21", "length_angstrom": 1.330}
{"bond": "N17:C2", "length_angstrom": 1.383}
{"bond": "C13-C8", "length_angstrom": 1.521}
{"bond": "N16-C8", "length_angstrom": 1.428}

{"angle": "C1-C2-N3", "value_degrees": 124.9}
{"angle": "C1-C2-N17", "value_degrees": 125.5}
{"angle": "N3-C2-N17", "value_degrees": 109.6}
{"angle": "C2-N3-N4", "value_degrees": 107.9}
{"angle": "N3-N4-C5", "value_degrees": 108.2}
{"angle": "N4-C5-C6", "value_degrees": 123.7}
{"angle": "N4-C5-N17", "value_degrees": 109.5}
{"angle": "C6-C5-N17", "value_degrees": 126.9}
{"angle": "C5-C6-O7", "value_degrees": 113.2}
{"angle": "C6-O7-C8", "value_degrees": 116.4}
{"angle": "O7-C8-C9", "value_degrees": 111.0}
{"angle": "O7-C8-C13", "value_degrees": 104.6}
{"angle": "O7-C8-N16", "value_degrees": 113.1}
{"angle": "C9-C8-C13", "value_degrees": 109.1}

**CCO[C@H]1C[C@H]2Cc3nscc3N[C@@H]2C[C@](O)(P(C)C)C1**

{"bond": "C1-C2", "length_angstrom": 1.509}
{"bond": "C2-O3", "length_angstrom": 1.419}
{"bond": "O3-C4", "length_angstrom": 1.432}
{"bond": "C4-C5", "length_angstrom": 1.527}
{"bond": "C5-C6", "length_angstrom": 1.532}
{"bond": "C6-C7", "length_angstrom": 1.539}
{"bond": "C7-C8", "length_angstrom": 1.492}
{"bond": "C8:N9", "length_angstrom": 1.318}
{"bond": "N9:S10", "length_angstrom": 1.644}
{"bond": "S10:C11", "length_angstrom": 1.706}
{"bond": "C11:C12", "length_angstrom": 1.372}
{"bond": "C12-N13", "length_angstrom": 1.388}
{"bond": "N13-C14", "length_angstrom": 1.468}
{"bond": "C14-C15", "length_angstrom": 1.532}
{"bond": "C15-C16", "length_angstrom": 1.523}
{"bond": "C16-O17", "length_angstrom": 1.426}
{"bond": "C16-P18", "length_angstrom": 1.889}
{"bond": "P18-C19", "length_angstrom": 1.837}
{"bond": "P18-C20", "length_angstrom": 1.837}
{"bond": "C16-C21", "length_angstrom": 1.536}
{"bond": "C21-C4", "length_angstrom": 1.518}
{"bond": "C14-C6", "length_angstrom": 1.537}
{"bond": "C12:C8", "length_angstrom": 1.421}

{"angle": "C1-C2-O3", "value_degrees": 108.0}
{"angle": "C2-O3-C4", "value_degrees": 114.3}
{"angle": "O3-C4-C5", "value_degrees": 110.8}
{"angle": "O3-C4-C21", "value_degrees": 105.2}
{"angle": "C5-C4-C21", "value_degrees": 115.8}
{"angle": "C4-C5-C6", "value_degrees": 117.6}
{"angle": "C5-C6-C7", "value_degrees": 106.0}
{"angle": "C5-C6-C14", "value_degrees": 112.3}
{"angle": "C7-C6-C14", "value_degrees": 109.9}
{"angle": "C6-C7-C8", "value_degrees": 113.3}
{"angle": "C7-C8-N9", "value_degrees": 122.7}
{"angle": "C7-C8-C12", "value_degrees": 121.0}
{"angle": "N9-C8-C12", "value_degrees": 116.3}
{"angle": "C8-N9-S10", "value_degrees": 109.3}

**CCO[C@H]1C[C@H]2Cc3nscc3N[C@@H]2C[C@@](O)(P(C)C)C1**

{"bond": "C1-C2", "length_angstrom": 1.509}
{"bond": "C2-O3", "length_angstrom": 1.414}
{"bond": "O3-C4", "length_angstrom": 1.422}
{"bond": "C4-C5", "length_angstrom": 1.527}
{"bond": "C5-C6", "length_angstrom": 1.525}
{"bond": "C6-C7", "length_angstrom": 1.527}
{"bond": "C7-C8", "length_angstrom": 1.500}
{"bond": "C8:N9", "length_angstrom": 1.318}
{"bond": "N9:S10", "length_angstrom": 1.642}
{"bond": "S10:C11", "length_angstrom": 1.702}
{"bond": "C11:C12", "length_angstrom": 1.370}
{"bond": "C12-N13", "length_angstrom": 1.410}
{"bond": "N13-C14", "length_angstrom": 1.474}
{"bond": "C14-C15", "length_angstrom": 1.525}
{"bond": "C15-C16", "length_angstrom": 1.536}
{"bond": "C16-O17", "length_angstrom": 1.428}
{"bond": "C16-P18", "length_angstrom": 1.889}
{"bond": "P18-C19", "length_angstrom": 1.836}
{"bond": "P18-C20", "length_angstrom": 1.838}
{"bond": "C16-C21", "length_angstrom": 1.530}
{"bond": "C21-C4", "length_angstrom": 1.524}
{"bond": "C14-C6", "length_angstrom": 1.531}
{"bond": "C12:C8", "length_angstrom": 1.428}

{"angle": "C1-C2-O3", "value_degrees": 108.1}
{"angle": "C2-O3-C4", "value_degrees": 113.6}
{"angle": "O3-C4-C5", "value_degrees": 110.5}
{"angle": "O3-C4-C21", "value_degrees": 105.0}
{"angle": "C5-C4-C21", "value_degrees": 115.8}
{"angle": "C4-C5-C6", "value_degrees": 111.6}
{"angle": "C5-C6-C7", "value_degrees": 113.7}
{"angle": "C5-C6-C14", "value_degrees": 113.2}
{"angle": "C7-C6-C14", "value_degrees": 108.2}
{"angle": "C6-C7-C8", "value_degrees": 108.6}
{"angle": "C7-C8-N9", "value_degrees": 122.5}
{"angle": "C7-C8-C12", "value_degrees": 121.7}
{"angle": "N9-C8-C12", "value_degrees": 115.7}
{"angle": "C8-N9-S10", "value_degrees": 109.6}

**O=C1NC(=O)[C@H]([N+](=O)[O-])[C@@H]1c1ccc(Cl)cc1**

{"bond": "O1=C2", "length_angstrom": 1.199}
{"bond": "C2-N3", "length_angstrom": 1.389}
{"bond": "N3-C4", "length_angstrom": 1.376}
{"bond": "C4=O5", "length_angstrom": 1.200}
{"bond": "C4-C6", "length_angstrom": 1.532}
{"bond": "C6-N7", "length_angstrom": 1.497}
{"bond": "N7=O8", "length_angstrom": 1.215}
{"bond": "N7-O9", "length_angstrom": 1.222}
{"bond": "C6-C10", "length_angstrom": 1.541}
{"bond": "C10-C11", "length_angstrom": 1.503}
{"bond": "C11:C12", "length_angstrom": 1.394}
{"bond": "C12:C13", "length_angstrom": 1.389}
{"bond": "C13:C14", "length_angstrom": 1.388}
{"bond": "C14-Cl15", "length_angstrom": 1.728}
{"bond": "C14:C16", "length_angstrom": 1.388}
{"bond": "C16:C17", "length_angstrom": 1.388}
{"bond": "C10-C2", "length_angstrom": 1.528}
{"bond": "C17:C11", "length_angstrom": 1.394}

{"angle": "O1-C2-N3", "value_degrees": 125.2}
{"angle": "O1-C2-C10", "value_degrees": 127.8}
{"angle": "N3-C2-C10", "value_degrees": 107.0}
{"angle": "C2-N3-C4", "value_degrees": 114.9}
{"angle": "N3-C4-O5", "value_degrees": 127.0}
{"angle": "N3-C4-C6", "value_degrees": 106.7}
{"angle": "O5-C4-C6", "value_degrees": 126.3}
{"angle": "C4-C6-N7", "value_degrees": 107.6}
{"angle": "C4-C6-C10", "value_degrees": 104.8}
{"angle": "N7-C6-C10", "value_degrees": 110.3}
{"angle": "C6-N7-O8", "value_degrees": 117.4}
{"angle": "C6-N7-O9", "value_degrees": 116.3}
{"angle": "O8-N7-O9", "value_degrees": 126.3}
{"angle": "C6-C10-C11", "value_degrees": 116.9}

**CN[C@H]1C[C@H]1C#N**

{"bond": "C1-N2", "length_angstrom": 1.456}
{"bond": "N2-C3", "length_angstrom": 1.424}
{"bond": "C3-C4", "length_angstrom": 1.490}
{"bond": "C4-C5", "length_angstrom": 1.514}
{"bond": "C5-C6", "length_angstrom": 1.437}
{"bond": "C6#N7", "length_angstrom": 1.157}
{"bond": "C5-C3", "length_angstrom": 1.516}

{"angle": "C1-N2-C3", "value_degrees": 113.0}
{"angle": "N2-C3-C4", "value_degrees": 117.2}
{"angle": "N2-C3-C5", "value_degrees": 116.7}
{"angle": "C4-C3-C5", "value_degrees": 60.5}
{"angle": "C3-C4-C5", "value_degrees": 60.6}
{"angle": "C4-C5-C6", "value_degrees": 119.3}
{"angle": "C4-C5-C3", "value_degrees": 58.9}
{"angle": "C6-C5-C3", "value_degrees": 118.9}
{"angle": "C5-C6-N7", "value_degrees": 178.0}